Computed enthalpies of isomers of C11H17N3O3S3 (gas phase, 298.15 K, machine-learned potential, ±1.3 kJ/mol)

| isomer | enthalpy above the lowest of these (kJ/mol) |
| --- | --- |
| O=C(N[C@@H]1SCS[C@@H]2SCN[C@H]21)[C@H]1CN[C@@H](C(=O)O)C1 | 0.0 |
| O=C(N[C@@H]1SCS[C@@H]2SCN[C@H]21)[C@H]1CN[C@H](C(=O)O)C1 | 0.4 |
| O=C(N[C@@H]1SCS[C@@H]2SCN[C@H]21)[C@@H]1CN[C@@H](C(=O)O)C1 | 10.8 |
| O=C(N[C@@H]1SCS[C@H]2SCN[C@@H]21)[C@@H]1CN[C@@H](C(=O)O)C1 | 12.4 |